**Bonds broken and formed (computed, isolated molecules, 298.15 K, bond dissociation enthalpies in kJ/mol, from a machine-learned potential, ±2 kJ/mol)**

CC(=O)N=CC(C)(C)C + Br → CBr + CC(=O)N=CC(C)C
Broken: C-C in CC(=O)N=CC(C)(C)C 305.9, Br-H in Br 364.7
Formed: C-Br in CBr 293.5, C-H in CC(=O)N=CC(C)C 345.0
ΔH = 670.6 - 638.5 = 32.1 kJ/mol

CC(=O)N=CCCO + N → CC(N)=O + N=CCCO
Broken: C-N in CC(=O)N=CCCO 323.2, N-H in N 448.6
Formed: C-N in CC(N)=O 410.2, N-H in N=CCCO 382.2
ΔH = 771.8 - 792.4 = -20.6 kJ/mol

CC(=O)N=CCN + [H][H] → N=CCN + CC=O
Broken: N-C in CC(=O)N=CCN 321.3, H-H in [H][H] 435.4
Formed: N-H in N=CCN 378.4, C-H in CC=O 372.9
ΔH = 756.7 - 751.3 = 5.4 kJ/mol

CC(=O)N=CCl + C → CC(C)=O + N=CCl
Broken: C-N in CC(=O)N=CCl 333.3, C-H in C 438.0
Formed: C-C in CC(C)=O 352.2, N-H in N=CCl 401.3
ΔH = 771.3 - 753.5 = 17.8 kJ/mol

CC(=O)N=COC(C)=O + CCl → CCC(=O)N=COC(C)=O + Cl
Broken: C-H in CC(=O)N=COC(C)=O 405.6, C-Cl in CCl 349.7
Formed: C-C in CCC(=O)N=COC(C)=O 356.8, H-Cl in Cl 431.1
ΔH = 755.3 - 787.9 = -32.6 kJ/mol

CC(=O)N=COc1ccccc1 + N → NN=COc1ccccc1 + CC=O
Broken: N-C in CC(=O)N=COc1ccccc1 353.4, N-H in N 448.6
Formed: N-N in NN=COc1ccccc1 281.5, C-H in CC=O 372.9
ΔH = 802.0 - 654.4 = 147.6 kJ/mol